Bond dissociation enthalpies, calculated (isolated molecules, 298.15 K, ±0.4 kcal/mol)

**ClC1=CCC1**

bond: radicals formed | bond dissociation enthalpy (kcal/mol)
C-H: ClC1=C[CH]C1 + hydrogen atom ([H]) | 91.7
C-H: ClC1=CC[CH]1 + hydrogen atom ([H]) | 92.3
C-Cl: chlorine atom ([Cl]) + [C]1=CCC1 | 98.8
C-H: ClC1=[C]CC1 + hydrogen atom ([H]) | 114.3

**COP(C)(=O)OCCl**

C-Cl: [CH2]OP(C)(=O)OC + chlorine atom ([Cl]) | 83.9
C-O: COP(C)([O])=O + [CH2]Cl | 90.5
C-O: methyl radical ([CH3]) + CP([O])(=O)OCCl | 93.1
C-P: CO[P](=O)OCCl + methyl radical ([CH3]) | 95.5
C-H: COP(C)(=O)O[CH]Cl + hydrogen atom ([H]) | 98.6
C-H: [CH2]OP(C)(=O)OCCl + hydrogen atom ([H]) | 100.1
C-H: [CH2]P(=O)(OC)OCCl + hydrogen atom ([H]) | 104.0
O-P: CO[P](C)=O + [O]CCl | 108.4
O-P: methoxy radical (C[O]) + C[P](=O)OCCl | 111.3